Proton affinities, computed (gas phase, 298.15 K, from a machine-learned potential, ±0.4 kcal/mol):

**CSC1CS1**

{"ion_formed": "C[SH+]C1CS1", "atom": "S", "proton_affinity_kcal_per_mol": 195.8}

**Clc1ccc(C2CS2)cc1**

{"ion_formed": "Clc1ccc(C2C[SH+]2)cc1", "atom": "S", "proton_affinity_kcal_per_mol": 200.5}

**FC(F)(F)OC1CS1**

{"ion_formed": "FC(F)(F)OC1C[SH+]1", "atom": "S", "proton_affinity_kcal_per_mol": 186.7}
{"ion_formed": "FC(F)(F)[OH+]C1CS1", "atom": "O", "proton_affinity_kcal_per_mol": 161.6}

**FC1CS1**

{"ion_formed": "FC1C[SH+]1", "atom": "S", "proton_affinity_kcal_per_mol": 184.2}

**Fc1ccc(C2CS2)cc1**

{"ion_formed": "Fc1ccc(C2C[SH+]2)cc1", "atom": "S", "proton_affinity_kcal_per_mol": 200.9}

**N#CC1CS1**

{"ion_formed": "[NH+]#CC1CS1", "atom": "N", "proton_affinity_kcal_per_mol": 186.4}
{"ion_formed": "N#CC1C[SH+]1", "atom": "S", "proton_affinity_kcal_per_mol": 177.4}